Computed isomers of C9H18BNO3S (isolated molecules, 298.15 K, machine-learned potential, ±1 kJ/mol)

| isomer | enthalpy above the lowest of these (kJ/mol) |
| --- | --- |
| NC(=O)[C@@H]1CCSCC[C@@H](CB(O)O)C1 | 7 |
| NC(=O)[C@@H]1CCSCC[C@H](CB(O)O)C1 | 0 |